Geometry and vibrations (calculated, gas phase, Å, at the energy minimum)

**COC(=O)[C@@H]1CS[C@H](F)[C@H]1Br, C6H8BrFO2S**

Vibrational wavenumbers, cm⁻¹: 53, 70, 87, 106, 153, 170, 184, 206, 279, 319, 347, 385, 435, 567, 602, 663, 705, 753, 792, 844, 871, 936, 970, 992, 1010, 1050, 1105, 1167, 1186, 1204, 1218, 1224, 1247, 1268, 1305, 1327, 1347, 1359, 1479, 1481, 1497, 1508, 1804, 3069, 3072, 3094, 3133, 3154, 3160, 3162, 3185
Zero-point energy: 367 kJ/mol
Entropy at 298.15 K (vibrations below 60 cm^-1 counted as 60): 453.7 J/(mol K)
Rotational constants (GHz): 1.038, 0.490, 0.422

19
C6H8BrFO2S
H 0.43 2.90 0.57
O -0.64 -1.46 0.69
H 0.22 0.84 1.74
H 1.67 -0.82 0.33
C -0.97 -0.21 0.36
C 1.50 0.23 0.11
H 2.45 0.46 -1.85
H -2.55 -2.20 1.05
C 1.47 0.47 -1.39
H -1.13 2.32 -0.07
C 0.17 0.76 0.65
O -2.05 0.12 -0.06
C -1.68 -2.42 0.45
H -1.95 -2.42 -0.61
H -1.25 -3.38 0.73
S 0.66 2.05 -1.66
F 0.74 -0.58 -1.95
Br 2.98 1.20 0.90
C -0.07 2.12 0.01

**COC(=O)[C@@H]1CS[C@@H](F)C[C@@]1(C)[Si](C)(C)CC(C)(C)C, C15H29FO2SSi**

Vibrational wavenumbers, cm⁻¹: 38, 42, 49, 61, 70, 102, 110, 127, 138, 149, 162, 171, 180, 190, 193, 207, 212, 226, 233, 242, 257, 265, 276, 285, 288, 294, 300, 305, 334, 343, 362, 375, 388, 400, 405, 438, 454, 480, 533, 625, 664, 687, 695, 715, 719, 726, 764, 776, 779, 803, 819, 832, 856, 866, 897, 922, 941, 949, 958, 964, 968, 979, 1032, 1037, 1046, 1052, 1076, 1095, 1116, 1136, 1150, 1163, 1183, 1186, 1199, 1217, 1229, 1256, 1275, 1280, 1288, 1293, 1300, 1315, 1321, 1334, 1359, 1382, 1397, 1400, 1402, 1420, 1425, 1446, 1459, 1464, 1469, 1471, 1475, 1478, 1484, 1487, 1490, 1491, 1495, 1505, 1508, 1511, 1514, 1520, 1522, 1784, 2993, 3019, 3023, 3026, 3028, 3029, 3036, 3037, 3059, 3063, 3067, 3072, 3080, 3087, 3094, 3096, 3100, 3100, 3101, 3103, 3108, 3110, 3115, 3122, 3122, 3130, 3139, 3145, 3178
Zero-point energy: 1106 kJ/mol
Entropy at 298.15 K (vibrations below 60 cm^-1 counted as 60): 689.9 J/(mol K)
Rotational constants (GHz): 0.368, 0.214, 0.178

49
C15H29FO2SSi
H -3.05 -2.85 0.09
C -0.63 1.58 1.53
C 0.94 2.77 -1.39
S -1.30 -4.19 -0.92
H 3.41 3.14 -0.20
H 0.26 2.96 -0.56
H 2.44 -0.90 1.99
H 0.86 -2.66 1.68
H -1.43 1.84 0.85
H 0.34 2.43 -2.24
H -2.18 -2.43 2.04
H -3.74 1.54 -2.09
C -1.51 -1.45 -0.54
C -0.39 -3.99 0.63
H 1.41 3.72 -1.67
H -2.29 -0.68 2.05
H 3.35 2.46 -2.58
H -2.26 2.52 -2.24
H 0.98 -2.56 -0.08
H 2.31 1.13 -3.11
H 2.10 -0.39 -0.70
H -0.01 2.46 1.67
F 0.59 -4.97 0.62
C 2.00 1.73 -1.04
C -2.45 -0.27 -0.64
O -3.52 -0.18 -0.09
C -1.59 -1.51 2.01
C 2.87 2.24 0.10
H 2.16 0.73 2.60
H -1.05 -4.21 1.47
H -0.81 -1.38 -1.38
H 3.69 0.80 -2.05
H 2.27 2.50 0.98
Si 0.42 0.14 0.94
H 3.60 1.50 0.40
H -0.99 -1.50 2.92
C 1.33 0.39 -0.69
H -2.92 -2.66 -1.65
C -2.81 1.83 -1.61
H -3.04 2.28 -0.65
H 1.18 -0.60 3.20
H -1.07 1.33 2.50
C 1.67 -0.20 2.31
O -1.96 0.69 -1.45
C -0.68 -1.43 0.78
C 0.28 -2.64 0.75
H 0.65 0.14 -1.51
C -2.34 -2.72 -0.73
C 2.89 1.52 -2.27

**COC(=O)[C@@H]1CS[C@@H](F)C[C@]1(C)[Si](C)(C)CC(C)(C)C, C15H29FO2SSi**

Vibrational wavenumbers, cm⁻¹: 26, 32, 49, 64, 74, 84, 105, 126, 152, 156, 162, 174, 178, 190, 202, 222, 230, 233, 236, 245, 264, 272, 282, 289, 302, 312, 338, 343, 353, 369, 379, 389, 394, 402, 411, 470, 475, 499, 584, 634, 656, 681, 687, 689, 715, 733, 756, 768, 780, 815, 820, 834, 839, 870, 875, 918, 940, 950, 956, 958, 960, 965, 986, 1034, 1040, 1046, 1059, 1065, 1112, 1144, 1148, 1174, 1185, 1194, 1212, 1226, 1235, 1247, 1276, 1284, 1290, 1294, 1299, 1306, 1318, 1331, 1355, 1376, 1389, 1399, 1403, 1420, 1425, 1444, 1458, 1463, 1468, 1473, 1475, 1479, 1482, 1487, 1490, 1492, 1496, 1504, 1507, 1511, 1514, 1521, 1525, 1790, 2983, 3017, 3023, 3024, 3026, 3027, 3029, 3029, 3031, 3051, 3064, 3076, 3090, 3092, 3094, 3096, 3098, 3098, 3100, 3104, 3108, 3112, 3120, 3129, 3132, 3144, 3146, 3157, 3180
Zero-point energy: 1107 kJ/mol
Entropy at 298.15 K (vibrations below 60 cm^-1 counted as 60): 682.2 J/(mol K)
Rotational constants (GHz): 0.432, 0.214, 0.169

49
C15H29FO2SSi
H -1.66 3.91 -0.98
H -0.87 -3.23 0.91
C 0.46 -1.68 0.16
H -0.09 3.24 -0.56
H -3.46 -0.92 -0.37
O 1.72 0.51 -1.24
H -1.14 2.37 -1.66
H -1.16 -1.18 -2.72
H -3.68 1.40 0.95
H -0.25 0.33 -2.58
H 0.03 -3.11 -1.40
H -2.16 2.75 2.51
H -3.33 1.38 -0.78
H 1.11 -1.82 -1.90
C 0.87 -2.49 -1.08
H -2.77 -1.64 1.09
H -3.78 2.89 -0.01
C 2.85 -1.80 1.10
H 2.57 -2.54 1.84
H 1.35 -0.42 1.67
C 1.67 -0.90 0.74
C 2.15 0.22 -0.15
H 2.89 2.71 -0.56
H -0.45 -2.02 2.12
H -2.01 0.32 -2.44
C 3.67 1.99 -0.35
C -1.69 3.21 1.64
C -2.61 -1.48 0.02
C -3.22 1.96 0.13
H -2.21 4.15 1.43
C -0.96 1.00 0.76
H 0.71 -3.27 1.66
H 4.06 1.61 -1.29
O 3.15 0.91 0.44
C -0.06 -2.60 1.28
H 4.46 2.43 0.24
C 2.06 -3.43 -0.94
C -1.10 -0.22 -2.19
H -1.29 0.63 1.75
C -1.13 2.99 -0.77
F 1.73 -4.51 -0.13
H -0.66 3.44 1.89
Si -1.02 -0.54 -0.35
H 3.66 -1.20 1.52
H 0.08 1.30 0.90
H 2.33 -3.83 -1.92
S 3.55 -2.63 -0.34
C -1.76 2.27 0.43
H -2.61 -2.45 -0.47